**Calculated electron affinities of radicals (isolated molecules, 298.15 K, ±0.6 kcal/mol)**

radical,anion,electron affinity (kcal/mol)
[NH]CC(F)Cl,[NH-]CC(F)Cl,33.3
NCCC(F)[S],NCCC(F)[S-],56.6
[NH]c1ccc(C(F)CC(=O)O)cc1,[NH-]c1ccc(C(F)CC(=O)O)cc1,50.8
Nc1ccc(C(F)[CH]C(=O)O)cc1,Nc1ccc(C(F)[CH-]C(=O)O)cc1,53.1
Nc1ccc(C(F)CC([O])=O)cc1,Nc1ccc(C(F)CC(=O)[O-])cc1,86.0